Tautomeric equilibria (calculated, gas phase, 298.15 K, ±0.3 to 1 kcal/mol)

{"tautomer_a": "CSC1=NN(C(=N)O)C(C(=O)Oc2ccccc2)C1=S", "tautomer_b": "CSc1nn(C(N)=O)c(C(=O)Oc2ccccc2)c1S", "delta_h_a_to_b_kcal_per_mol": -31.5, "delta_g_a_to_b_kcal_per_mol": -32.1}
{"tautomer_a": "CSC1=NN(C(N)=O)C(C(=O)Oc2ccccc2)C1=S", "tautomer_b": "CSc1nn(C(N)=O)c(C(=O)Oc2ccccc2)c1S", "delta_h_a_to_b_kcal_per_mol": -13.6, "delta_g_a_to_b_kcal_per_mol": -14.1}
{"tautomer_a": "CSC1=NN(C(N)=O)C(=C(O)Oc2ccccc2)C1=S", "tautomer_b": "CSc1nn(C(N)=O)c(C(=O)Oc2ccccc2)c1S", "delta_h_a_to_b_kcal_per_mol": -14.1, "delta_g_a_to_b_kcal_per_mol": -15.2}
{"tautomer_a": "CSc1n[nH]c(F)n1", "tautomer_b": "CSc1nnc(F)[nH]1", "delta_h_a_to_b_kcal_per_mol": 6.2, "delta_g_a_to_b_kcal_per_mol": 5.9}
{"tautomer_a": "CSc1nc(F)n[nH]1", "tautomer_b": "CSc1nnc(F)[nH]1", "delta_h_a_to_b_kcal_per_mol": 8.8, "delta_g_a_to_b_kcal_per_mol": 8.7}
{"tautomer_a": "CSc1n[nH]c(N(C)C)n1", "tautomer_b": "CSc1nnc(N(C)C)[nH]1", "delta_h_a_to_b_kcal_per_mol": 6.9, "delta_g_a_to_b_kcal_per_mol": 6.8}
{"tautomer_a": "CSc1nc(N(C)C)n[nH]1", "tautomer_b": "CSc1nnc(N(C)C)[nH]1", "delta_h_a_to_b_kcal_per_mol": 7.7, "delta_g_a_to_b_kcal_per_mol": 7.6}
{"tautomer_a": "CSc1ncn[nH]1", "tautomer_b": "CSc1nnc[nH]1", "delta_h_a_to_b_kcal_per_mol": 5.7, "delta_g_a_to_b_kcal_per_mol": 5.7}
{"tautomer_a": "CSc1nc[nH]n1", "tautomer_b": "CSc1nnc[nH]1", "delta_h_a_to_b_kcal_per_mol": 5.0, "delta_g_a_to_b_kcal_per_mol": 4.6}
{"tautomer_a": "C=C1NC(SC)=NO1", "tautomer_b": "CSc1noc(C)n1", "delta_h_a_to_b_kcal_per_mol": -25.8, "delta_g_a_to_b_kcal_per_mol": -26.0}
{"tautomer_a": "C=C1N=C(SC)NO1", "tautomer_b": "CSc1noc(C)n1", "delta_h_a_to_b_kcal_per_mol": -30.6, "delta_g_a_to_b_kcal_per_mol": -31.0}
{"tautomer_a": "CSc1noc(N(C)c2c(F)cc3[nH]nc(F)nc-3c2=N)c1CO", "tautomer_b": "CSc1noc(N(C)c2c(F)cc3nnc(F)nc3c2N)c1CO", "delta_h_a_to_b_kcal_per_mol": -27.6, "delta_g_a_to_b_kcal_per_mol": -26.8}
{"tautomer_a": "CSc1nc(=N)s[nH]1", "tautomer_b": "CSc1nsc(N)n1", "delta_h_a_to_b_kcal_per_mol": -18.3, "delta_g_a_to_b_kcal_per_mol": -18.1}
{"tautomer_a": "CSc1nsc(=N)[nH]1", "tautomer_b": "CSc1nsc(N)n1", "delta_h_a_to_b_kcal_per_mol": -9.9, "delta_g_a_to_b_kcal_per_mol": -9.6}